Computed bonds broken and formed (isolated molecules, 298.15 K, bond dissociation enthalpies in kJ/mol, machine-learned potential, ±2 kJ/mol)

CC(C)c1n[nH]c(S)n1 + ammonia (N) → CC(C)N + Sc1ncn[nH]1; broken C-C in CC(C)c1n[nH]c(S)n1 462.2, N-H in ammonia (N) 448.6; formed C-N in CC(C)N 359.6, C-H in Sc1ncn[nH]1 497.3; ΔH 910.8 - 856.9 = 53.9 kJ/mol

CC(C)(C)CC=NCC=O + hydrogen chloride (Cl) → O=CCCl + CC(C)(C)CC=N; broken C-N in CC(C)(C)CC=NCC=O 279.0, Cl-H in hydrogen chloride (Cl) 431.1; formed C-Cl in O=CCCl 312.3, N-H in CC(C)(C)CC=N 372.9; ΔH 710.1 - 685.2 = 24.9 kJ/mol

COC(=O)n1nnnc1OCCl + hydrogen peroxide (OO) → methyl hydroperoxide (COO) + O=C(O)n1nnnc1OCCl; broken O-C in COC(=O)n1nnnc1OCCl 426.3, O-O in hydrogen peroxide (OO) 209.5; formed O-O in methyl hydroperoxide (COO) 184.3, C-O in O=C(O)n1nnnc1OCCl 465.9; ΔH 635.8 - 650.2 = -14.4 kJ/mol

CP(C)NNc1c([N+](=O)[O-])[nH]c(F)c1C(C)(C)Br + chloromethane (CCl) → bromomethane (CBr) + CP(C)NNc1c([N+](=O)[O-])[nH]c(F)c1C(C)(C)Cl; broken Br-C in CP(C)NNc1c([N+](=O)[O-])[nH]c(F)c1C(C)(C)Br 254.1, C-Cl in chloromethane (CCl) 349.7; formed Br-C in bromomethane (CBr) 293.5, C-Cl in CP(C)NNc1c([N+](=O)[O-])[nH]c(F)c1C(C)(C)Cl 313.3; ΔH 603.8 - 606.8 = -3.0 kJ/mol

O=[N+]([O-])c1cc(Br)ccn1 + hydrogen sulfide (S) → Sc1cc(Br)ccn1 + O=[NH+][O-]; broken C-N in O=[N+]([O-])c1cc(Br)ccn1 272.3, S-H in hydrogen sulfide (S) 380.5; formed C-S in Sc1cc(Br)ccn1 355.4, N-H in O=[NH+][O-] 294.5; ΔH 652.8 - 649.9 = 2.9 kJ/mol